Bonds broken and formed (computed, isolated molecules, 298.15 K, bond dissociation enthalpies in kJ/mol, ±2 kJ/mol):

C=Cc1cccc(C(=O)CCN)c1 + hydrogen, [H][H] -> styrene, C=Cc1ccccc1 + NCCC=O
Broken: C-C in C=Cc1cccc(C(=O)CCN)c1 412.0, H-H in hydrogen, [H][H] 435.4
Formed: C-H in styrene, C=Cc1ccccc1 470.9, C-H in NCCC=O 375.1
ΔH = 847.4 - 846.0 = 1.4 kJ/mol

O=C(O)c1ccc(Cc2ccccc2)[nH]1 + water, O -> O=C(O)c1ccc(CO)[nH]1 + benzene, c1ccccc1
Broken: C-C in O=C(O)c1ccc(Cc2ccccc2)[nH]1 369.8, O-H in water, O 496.4
Formed: C-O in O=C(O)c1ccc(CO)[nH]1 330.5, C-H in benzene, c1ccccc1 471.0
ΔH = 866.2 - 801.5 = 64.7 kJ/mol

COC1CCN(C=O)C1 + hydrogen chloride, Cl -> COC1CCN(C=O)C1Cl + hydrogen, [H][H]
Broken: C-H in COC1CCN(C=O)C1 380.6, Cl-H in hydrogen chloride, Cl 431.1
Formed: C-Cl in COC1CCN(C=O)C1Cl 324.2, H-H in hydrogen, [H][H] 435.4
ΔH = 811.7 - 759.6 = 52.1 kJ/mol

CSCC(=O)CN[N+](=O)[O-] + hydrogen, [H][H] -> methanethiol, CS + CC(=O)CN[N+](=O)[O-]
Broken: S-C in CSCC(=O)CN[N+](=O)[O-] 285.2, H-H in hydrogen, [H][H] 435.4
Formed: S-H in methanethiol, CS 360.3, C-H in CC(=O)CN[N+](=O)[O-] 404.0
ΔH = 720.6 - 764.3 = -43.7 kJ/mol